## Computed bond strengths of CC(=O)OC1CCN([N+](=O)[O-])C1 (gas phase, 298.15 K, from a machine-learned potential, ±0.5 kcal/mol)

{"bond": "C-C", "radicals_formed": "[CH3] + O=[C]OC1CCN([N+](=O)[O-])C1", "bond_dissociation_enthalpy_kcal_per_mol": 95.4}
{"bond": "C-O", "radicals_formed": "C[C]=O + [O]C1CCN([N+](=O)[O-])C1", "bond_dissociation_enthalpy_kcal_per_mol": 100.9}
{"bond": "C-O", "radicals_formed": "CC([O])=O + O=[N+]([O-])N1C[CH]CC1", "bond_dissociation_enthalpy_kcal_per_mol": 88.8}
{"bond": "C-H", "radicals_formed": "[CH2]C(=O)OC1CCN([N+](=O)[O-])C1 + [H]", "bond_dissociation_enthalpy_kcal_per_mol": 98.7}
{"bond": "C-H", "radicals_formed": "CC(=O)O[C]1CCN([N+](=O)[O-])C1 + [H]", "bond_dissociation_enthalpy_kcal_per_mol": 99.5}
{"bond": "C-H", "radicals_formed": "CC(=O)OC1[CH]CN([N+](=O)[O-])C1 + [H]", "bond_dissociation_enthalpy_kcal_per_mol": 99.9}
{"bond": "C-H", "radicals_formed": "CC(=O)OC1C[CH]N([N+](=O)[O-])C1 + [H]", "bond_dissociation_enthalpy_kcal_per_mol": 93.0}
{"bond": "C-H", "radicals_formed": "CC(=O)OC1[CH]N([N+](=O)[O-])CC1 + [H]", "bond_dissociation_enthalpy_kcal_per_mol": 92.3}
{"bond": "N-N", "radicals_formed": "CC(=O)OC1CC[N]C1 + O=[N+][O-]", "bond_dissociation_enthalpy_kcal_per_mol": 46.5}